Proton affinities (computed, gas phase, 298.15 K, machine-learned potential, ±0.5 kcal/mol):

O=C(NCF)NCBr:

ion formed: atom | proton affinity (kcal/mol)
- [OH+]=C(NCF)NCBr: O | 206.9

CSN1CCOC(S)C1:

- CS[NH+]1CCOC(S)C1: N | 216.4
- C[SH+]N1CCOC(S)C1: S | 198.6
- CSN1CCOC([SH2+])C1: S | 196.1
- CSN1CC[OH+]C(S)C1: O | 194.5

C#CCC=COC(C)=O:

- C#CCC=COC(C)=[OH+]: O | 197.0
- C#CCC=C[OH+]C(C)=O: O | 184.1